Conformers of CC(C)(C)/C=C\C(=O)Cc1ccc(C#N)cc1 (computed, gas phase, atoms numbered as in the SMILES, hydrogens last, ±0.4 kJ/mol)

conformer,shape,relative energy (kJ/mol)
1,C1-C2-C5-C6 -167°; C5-C6-C7-O8 -27°; C6-C7-C9-C10 -69°; C7-C9-C10-C11 -65°,0.00
2,C1-C2-C5-C6 -171°; C5-C6-C7-O8 -17°; C6-C7-C9-C10 -67°; C7-C9-C10-C11 115°,0.02
3,C1-C2-C5-C6 -65°; C5-C6-C7-O8 8°; C6-C7-C9-C10 -72°; C7-C9-C10-C11 116°,0.16
4,C1-C2-C5-C6 -63°; C5-C6-C7-O8 3°; C6-C7-C9-C10 -71°; C7-C9-C10-C11 111°,0.17